## Tautomeric equilibria, calculated (gas phase, 298.15 K, from a machine-learned potential, ±0.5 kcal/mol)

tautomer A,tautomer B,ΔH (A to B) (kcal/mol),ΔG (A to B) (kcal/mol)
COC(O)=C1OC1C1CO1,COC(=O)C1OC1C1CO1,-39.5,-38.7
N=C(O)C1=NC(=O)CC(N)=C1,NC(=O)c1cc(N)cc(O)n1,-29.9,-29.4
N=C(O)c1cc(N)cc(=O)[nH]1,NC(=O)c1cc(N)cc(O)n1,-16.7,-17.0
N=C1C=C(C(N)=O)NC(=O)C1,NC(=O)c1cc(N)cc(O)n1,-15.3,-14.7
NC(=O)c1cc(N)cc(=O)[nH]1,NC(=O)c1cc(N)cc(O)n1,-4.0,-3.9